Vibrations, calculated (isolated molecules, harmonic):

C1CC[C@@H]2CO[C@H]2NC1, C7H13NO

Harmonic vibrations (cm^-1): 101, 175, 231, 280, 337, 342, 360, 462, 499, 539, 692, 761, 791, 838, 859, 896, 942, 962, 984, 1006, 1031, 1056, 1086, 1093, 1118, 1166, 1168, 1198, 1225, 1246, 1263, 1298, 1301, 1319, 1337, 1369, 1374, 1388, 1394, 1412, 1450, 1484, 1490, 1502, 1507, 1511, 1530, 2943, 3019, 3020, 3022, 3025, 3032, 3066, 3069, 3072, 3082, 3095, 3117, 3549
Zero-point energy: 125.1 kcal/mol
Entropy at 298.15 K (vibrations below 60 cm^-1 counted as 60): 361.7 J/(mol K)
Rotational constants (GHz): 2.623, 1.556, 1.070

C#C[C@@]1(C(=O)NC)[C@@H](C(=O)O)[C@@H](C)[C@@]1(C=O)/C=N/O[C@@H](O)Cl, C13H15ClN2O6

Harmonic vibrations (cm^-1): 25, 38, 48, 58, 62, 73, 81, 91, 98, 116, 124, 131, 151, 180, 190, 204, 208, 219, 237, 248, 266, 287, 292, 309, 321, 346, 381, 396, 411, 435, 442, 485, 512, 525, 538, 575, 602, 647, 660, 666, 703, 706, 737, 757, 804, 814, 846, 863, 870, 935, 954, 982, 985, 1020, 1050, 1053, 1074, 1090, 1121, 1141, 1158, 1161, 1178, 1196, 1199, 1236, 1248, 1261, 1282, 1284, 1331, 1341, 1369, 1376, 1397, 1416, 1421, 1423, 1454, 1459, 1492, 1498, 1510, 1519, 1594, 1668, 1715, 1774, 1830, 2170, 2958, 3044, 3056, 3064, 3084, 3126, 3130, 3154, 3161, 3161, 3162, 3426, 3457, 3595, 3802
Zero-point energy: 173.7 kcal/mol
Entropy at 298.15 K (vibrations below 60 cm^-1 counted as 60): 678.9 J/(mol K)
Rotational constants (GHz): 0.439, 0.179, 0.158

C#C[C@@]1(C(=O)NC)[C@@H](C(=O)O)[C@@H](C)[C@@]1(C=O)/C=N/O[C@H](O)Cl, C13H15ClN2O6

Harmonic vibrations (cm^-1): 22, 46, 53, 62, 77, 86, 95, 104, 119, 130, 146, 157, 171, 189, 200, 203, 211, 223, 250, 271, 276, 298, 310, 338, 346, 356, 391, 414, 435, 438, 461, 487, 532, 540, 560, 575, 632, 664, 666, 669, 677, 712, 733, 749, 769, 807, 842, 872, 875, 923, 942, 968, 982, 1024, 1032, 1039, 1068, 1071, 1115, 1121, 1148, 1155, 1162, 1184, 1210, 1236, 1255, 1264, 1268, 1296, 1344, 1376, 1379, 1396, 1409, 1414, 1424, 1439, 1457, 1475, 1485, 1498, 1505, 1510, 1530, 1680, 1714, 1772, 1829, 2170, 2967, 3045, 3055, 3059, 3084, 3126, 3133, 3154, 3156, 3160, 3189, 3422, 3456, 3621, 3784
Zero-point energy: 174.3 kcal/mol
Entropy at 298.15 K (vibrations below 60 cm^-1 counted as 60): 660.8 J/(mol K)
Rotational constants (GHz): 0.485, 0.170, 0.154